## Tautomers, computed (gas phase, 298.15 K, ±0.6 kcal/mol)

tautomer A: tautomer B, ΔH (A to B) (kcal/mol), ΔG (A to B) (kcal/mol), B at equilibrium (%)
N#CCC(=O)CC(O)c1ccco1: N#CC=C(O)CC(O)c1ccco1, 3.3, 3.9, <1
N#CCC(=O)CC(O)c1ccco1: N#CCC(O)=CC(O)c1ccco1, 6.7, 6.8, <1
COC(=O)C1CC(CO)CCC1=O: COC(=O)C1=C(O)CCC(CO)C1, -2.9, -2.0, 97
COC(=O)C1CC(CO)CCC1=O: COC(=O)C1CC(CO)CC=C1O, 8.5, 9.0, <1
COC(=O)C1CC(CO)CCC1=O: COC(O)=C1CC(CO)CC=C1O, 28.4, 28.5, <1
CSCNC(=O)OCc1ccccc1: CSCN=C(O)OCc1ccccc1, 19.4, 19.6, <1
CC(=O)OC1CCCC(S)N1: C=C(O)OC1CCCC(S)N1, 27.4, 27.7, <1
N#CNC(=O)c1ccccn1: N#CN=C(O)c1ccccn1, 5.0, 5.5, <1
CC(=O)n1c(F)nnc1N(B(O)O)[Si](C)(C)C: C=C(O)n1c(F)nnc1N(B(O)O)[Si](C)(C)C, 13.1, 14.3, <1